# Geometry, computed (gas phase, Å, at the energy minimum)

## O=C(O)C[N@]1C[C@H]1Cl, C4H6ClNO2

14
O=C(O)C[N@]1C[C@H]1Cl
O -2.8006 -1.2197 0.4657
C -1.9341 -0.3934 0.4853
O -1.8931 0.5908 1.3902
C -0.8119 -0.3669 -0.5427
N 0.2553 0.5267 -0.1182
C 1.5057 0.4811 -0.8804
C 1.4117 -0.1034 0.4699
Cl 2.1289 0.6945 1.8475
H -1.0999 1.1209 1.2062
H -0.4847 -1.3954 -0.7165
H -1.2344 0.0134 -1.4729
H 1.9968 1.4342 -1.0043
H 1.5576 -0.2050 -1.7164
H 1.4029 -1.1779 0.5865

Rotational constants (GHz): 3.325, 0.964, 0.818

## O=C(O)C[N@]1C[C@@H]1Cl, C4H6ClNO2

14
O=C(O)C[N@]1C[C@@H]1Cl
O 0.0440 2.2596 -0.1650
C 0.3630 1.4102 -0.9479
O 0.5833 1.6495 -2.2575
C 0.5564 -0.0541 -0.6440
N 0.4706 -0.2891 0.7773
C 0.0221 -1.6147 1.2137
C -0.8259 -0.4161 1.3864
Cl -2.2947 -0.3086 0.4200
H 0.4201 2.5912 -2.3921
H 1.5443 -0.3531 -0.9912
H -0.1822 -0.6107 -1.2309
H 0.5593 -2.0382 2.0495
H -0.3040 -2.3103 0.4498
H -0.9563 0.0842 2.3319

Rotational constants (GHz): 2.793, 1.209, 1.019

## C=C(C)C#CCC(F)(F)F, C7H7F3

17
C=C(C)C#CCC(F)(F)F
C -1.0338 2.7275 0.6517
C -0.8245 1.6685 -0.1406
C -1.2627 1.6155 -1.5764
C -0.1558 0.5029 0.3566
C 0.4013 -0.5047 0.7207
C 1.0713 -1.7150 1.1773
C 1.3464 -2.6823 0.0485
F 2.1312 -2.1479 -0.8885
F 0.2237 -3.0870 -0.5475
F 1.9665 -3.7715 0.5183
H -0.7048 2.7314 1.6798
H -1.5395 3.6040 0.2732
H -1.9514 0.7861 -1.7332
H -0.4060 1.4533 -2.2297
H -1.7544 2.5426 -1.8611
H 0.4631 -2.2432 1.9108
H 2.0292 -1.4802 1.6401

Rotational constants (GHz): 3.231, 0.543, 0.509

## CC(C)(C)[C@H]1C[C@H](C(F)F)[C@@H](C(=O)Nc2cnco2)CCO1, C15H22F2N2O3

44
CC(C)(C)[C@H]1C[C@H](C(F)F)[C@@H](C(=O)Nc2cnco2)CCO1
C 4.4916 -0.2290 0.2770
C 3.2179 -0.9847 -0.1039
C 3.5879 -2.0732 -1.1117
C 2.6205 -1.6278 1.1460
C 2.2445 0.0080 -0.7628
C 0.8807 -0.5771 -1.1668
C -0.2271 -0.4309 -0.1145
C -1.2247 -1.5608 -0.2569
F -0.6053 -2.7659 -0.1622
F -1.8124 -1.5177 -1.4935
C -0.9539 0.9240 -0.2403
C -2.2170 0.9222 0.6037
O -2.1990 0.8582 1.8173
N -3.3892 0.9833 -0.1005
C -4.6318 0.9395 0.5045
C -5.0992 0.8681 1.7718
N -6.4948 0.8671 1.7109
C -6.7704 0.9345 0.4599
O -5.6807 0.9841 -0.3592
C -0.0990 2.1071 0.2172
C 1.2956 2.1601 -0.3772
O 2.1011 1.1087 0.1204
H 4.2901 0.5240 1.0347
H 5.2324 -0.9278 0.6672
H 4.9229 0.2696 -0.5932
H 2.7417 -2.7103 -1.3662
H 4.3619 -2.7138 -0.6886
H 3.9806 -1.6390 -2.0331
H 3.3672 -2.2658 1.6205
H 2.3176 -0.8698 1.8680
H 1.7597 -2.2528 0.9067
H 2.7376 0.3639 -1.6788
H 0.5395 -0.1005 -2.0874
H 1.0096 -1.6294 -1.4108
H 0.1797 -0.5082 0.8940
H -2.0202 -1.5437 0.4868
H -1.2244 1.0552 -1.2922
H -3.3677 0.9432 -1.1049
H -4.5482 0.8224 2.6891
H -7.7305 0.9556 -0.0213
H -0.6239 3.0353 -0.0239
H -0.0041 2.0601 1.3025
H 1.2706 2.1406 -1.4722
H 1.7726 3.0935 -0.0765

Rotational constants (GHz): 0.661, 0.136, 0.125

## CC(C)(C)[C@H]1C[C@@H](C(F)F)[C@H](C(=O)Nc2cnco2)CCO1, C15H22F2N2O3

44
CC(C)(C)[C@H]1C[C@@H](C(F)F)[C@H](C(=O)Nc2cnco2)CCO1
C -1.0008 3.8164 1.5910
C -0.9445 3.3416 0.1395
C -0.1421 4.3578 -0.6729
C -2.3575 3.2413 -0.4313
C -0.2179 1.9872 0.0562
C -0.9070 0.8555 0.8049
C -0.0648 -0.4122 0.9613
C -0.9068 -1.4991 1.6018
F -1.5112 -1.0391 2.7265
F -1.9035 -1.8863 0.7478
C 0.5710 -0.9363 -0.3453
C 1.1933 -2.2928 -0.0744
O 2.1670 -2.4407 0.6393
N 0.5694 -3.3515 -0.6769
C 0.9574 -4.6640 -0.4810
C 1.9483 -5.3021 0.1828
N 1.7812 -6.6740 -0.0202
C 0.7406 -6.7729 -0.7639
O 0.1674 -5.5816 -1.0990
C 1.6763 0.0018 -0.8506
C 1.1386 1.1361 -1.7175
O -0.1288 1.6080 -1.3154
H -1.6541 3.1968 2.2034
H -0.0073 3.8204 2.0442
H -1.3861 4.8358 1.6279
H -0.0779 4.0586 -1.7173
H 0.8715 4.4576 -0.2783
H -0.6178 5.3375 -0.6229
H -2.8201 4.2287 -0.4461
H -2.9895 2.5890 0.1713
H -2.3348 2.8579 -1.4504
H 0.7918 2.1458 0.4579
H -1.8218 0.6127 0.2624
H -1.1947 1.1838 1.8020
H 0.7572 -0.2246 1.6586
H -0.3436 -2.3911 1.8737
H -0.2085 -1.0294 -1.1049
H -0.2822 -3.1984 -1.1891
H 2.7412 -4.8840 0.7691
H 0.2670 -7.6562 -1.1505
H 2.3999 -0.5608 -1.4430
H 2.2271 0.3819 0.0094
H 0.9936 0.7876 -2.7395
H 1.8638 1.9574 -1.7407

Rotational constants (GHz): 0.646, 0.132, 0.122

## C=CCC1=C[C@H](C=O)C1, C8H10O

19
C=CCC1=C[C@H](C=O)C1
C -1.3463 2.8390 0.4597
C -0.6414 2.0721 -0.3695
C 0.7263 1.5314 -0.0644
C 0.7146 0.0432 0.0088
C 1.2986 -0.9470 -0.6833
C 0.6230 -2.0586 0.1026
C -0.3836 -2.8222 -0.7014
O -0.4199 -4.0236 -0.8083
C -0.0283 -0.8983 0.9326
H -2.3330 3.1920 0.1974
H -0.9496 3.1358 1.4220
H -1.0659 1.7859 -1.3258
H 1.0696 1.9435 0.8874
H 1.4346 1.8409 -0.8357
H 1.9873 -0.9726 -1.5161
H 1.2644 -2.7439 0.6529
H -1.1241 -2.1836 -1.2235
H 0.2912 -0.8835 1.9737
H -1.1176 -0.8505 0.8907

Rotational constants (GHz): 4.082, 0.756, 0.710